Bond dissociation enthalpies, computed (isolated molecules, 298.15 K, machine-learned potential, ±2 kJ/mol)

O=C(NC(CO)[N+](=O)[O-])c1ccccc1

| bond | radicals formed | bond dissociation enthalpy (kJ/mol) |
| --- | --- | --- |
| C-H | O=C(NC(CO)[N+](=O)[O-])c1c[c]ccc1 + [H] | 473.2 |
| C-H | O=C(NC(CO)[N+](=O)[O-])c1cc[c]cc1 + [H] | 472.7 |
| C-H | O=C(NC(CO)[N+](=O)[O-])c1[c]cccc1 + [H] | 466.2 |
| N-H | O=C([N]C(CO)[N+](=O)[O-])c1ccccc1 + [H] | 465.2 |
| O-H | [O]CC(NC(=O)c1ccccc1)[N+](=O)[O-] + [H] | 448.8 |
| C-C | O=[C]NC(CO)[N+](=O)[O-] + [c]1ccccc1 | 435.7 |
| C-N | O=[C]c1ccccc1 + [NH]C(CO)[N+](=O)[O-] | 407.7 |
| C-O | [CH2]C(NC(=O)c1ccccc1)[N+](=O)[O-] + [OH] | 404.3 |
| C-H | O=C(NC([CH]O)[N+](=O)[O-])c1ccccc1 + [H] | 403.4 |
| C-N | [NH]C(=O)c1ccccc1 + O=[N+]([O-])[CH]CO | 399.6 |
| C-H | O=C(N[C](CO)[N+](=O)[O-])c1ccccc1 + [H] | 367.4 |
| C-C | O=C(N[CH][N+](=O)[O-])c1ccccc1 + [CH2]O | 323.3 |
| C-N | O=C(N[CH]CO)c1ccccc1 + O=[N+][O-] | 234.9 |

CNC(=O)COS(=O)(=O)O

| bond | radicals formed | bond dissociation enthalpy (kJ/mol) |
| --- | --- | --- |
| O-H | CNC(=O)COS([O])(=O)=O + [H] | 477.2 |
| N-H | C[N]C(=O)COS(=O)(=O)O + [H] | 459.2 |
| C-N | C[NH] + O=[C]COS(=O)(=O)O | 431.0 |
| C-N | [CH3] + [NH]C(=O)COS(=O)(=O)O | 415.4 |
| O-S | CNC(=O)CO[S](=O)=O + [OH] | 410.6 |
| C-H | [CH2]NC(=O)COS(=O)(=O)O + [H] | 398.4 |
| C-H | CNC(=O)[CH]OS(=O)(=O)O + [H] | 389.8 |
| C-C | CN[C]=O + [CH2]OS(=O)(=O)O | 389.8 |
| C-O | [CH2]C(=O)NC + [O]S(=O)(=O)O | 377.8 |
| O-S | CNC(=O)C[O] + O=[S](=O)O | 363.5 |

O=C(NC(F)Cl)c1ccccc1

| bond | radicals formed | bond dissociation enthalpy (kJ/mol) |
| --- | --- | --- |
| C-H | O=C(NC(F)Cl)c1c[c]ccc1 + [H] | 473.3 |
| C-H | O=C(NC(F)Cl)c1cc[c]cc1 + [H] | 473.1 |
| C-H | O=C(NC(F)Cl)c1[c]cccc1 + [H] | 464.0 |
| C-F | O=C(N[CH]Cl)c1ccccc1 + [F] | 458.7 |
| N-H | O=C([N]C(F)Cl)c1ccccc1 + [H] | 452.7 |
| C-C | O=[C]NC(F)Cl + [c]1ccccc1 | 430.2 |
| C-H | O=C(N[C](F)Cl)c1ccccc1 + [H] | 421.0 |
| C-N | [NH]C(=O)c1ccccc1 + F[CH]Cl | 407.6 |
| C-N | O=[C]c1ccccc1 + [NH]C(F)Cl | 401.5 |
| C-Cl | O=C(N[CH]F)c1ccccc1 + [Cl] | 346.1 |

NC=C[SiH3]

| bond | radicals formed | bond dissociation enthalpy (kJ/mol) |
| --- | --- | --- |
| C-H | N[C]=C[SiH3] + [H] | 445.9 |
| C-H | NC=[C][SiH3] + [H] | 443.4 |
| C-N | [NH2] + [CH]=C[SiH3] | 428.1 |
| C-Si | [CH]=CN + [SiH3] | 424.6 |
| N-H | [NH]C=C[SiH3] + [H] | 376.2 |
| Si-H | NC=C[SiH2] + [H] | 375.8 |

C=CC(=C=O)CCC(=O)O

| bond | radicals formed | bond dissociation enthalpy (kJ/mol) |
| --- | --- | --- |
| C-H | [CH]=CC(=C=O)CCC(=O)O + [H] | 467.0 |
| O-H | C=CC(=C=O)CCC([O])=O + [H] | 462.2 |
| C-O | C=CC(=C=O)CC[C]=O + [OH] | 460.2 |
| C-C | [CH]=C + O=C=[C]CCC(=O)O | 442.5 |
| C-H | C=[C]C(=C=O)CCC(=O)O + [H] | 440.0 |
| C-H | C=CC(=C=O)C[CH]C(=O)O + [H] | 398.1 |
| C-C | [CH2]CC(=C=O)C=C + O=[C]O | 393.8 |
| C-H | C=CC(=C=O)[CH]CC(=O)O + [H] | 387.1 |
| C-C | C=C[C]=C=O + [CH2]CC(=O)O | 360.6 |
| C-C | [CH2]C(=C=O)C=C + [CH2]C(=O)O | 324.4 |

O=Cc1nc([N+](=O)[O-])co1

| bond | radicals formed | bond dissociation enthalpy (kJ/mol) |
| --- | --- | --- |
| C-H | O=Cc1nc([N+](=O)[O-])[c]o1 + [H] | 518.7 |
| C-C | [CH]=O + O=[N+]([O-])c1co[c]n1 | 429.0 |
| C-H | O=[C]c1nc([N+](=O)[O-])co1 + [H] | 393.0 |
| C-N | O=Cc1n[c]co1 + O=[N+][O-] | 303.3 |

COCc1cccc(CCO)c1

| bond | radicals formed | bond dissociation enthalpy (kJ/mol) |
| --- | --- | --- |
| C-H | COCc1[c]ccc(CCO)c1 + [H] | 472.7 |
| C-H | COCc1cc[c]c(CCO)c1 + [H] | 472.2 |
| C-H | COCc1[c]c(CCO)ccc1 + [H] | 471.2 |
| C-H | COCc1c[c]cc(CCO)c1 + [H] | 471.0 |
| O-H | COCc1cccc(CC[O])c1 + [H] | 442.6 |
| C-C | COCc1c[c]ccc1 + [CH2]CO | 435.4 |
| C-C | [CH2]OC + OCCc1c[c]ccc1 | 414.1 |
| C-H | [CH2]OCc1cccc(CCO)c1 + [H] | 403.8 |
| C-O | [CH2]Cc1cccc(COC)c1 + [OH] | 400.7 |
| C-H | COCc1cccc(C[CH]O)c1 + [H] | 398.7 |
| C-H | COCc1cccc([CH]CO)c1 + [H] | 378.6 |
| C-H | CO[CH]c1cccc(CCO)c1 + [H] | 353.2 |
| C-O | [CH3] + [O]Cc1cccc(CCO)c1 | 350.1 |
| C-C | [CH2]c1cccc(COC)c1 + [CH2]O | 316.1 |
| C-O | C[O] + [CH2]c1cccc(CCO)c1 | 304.5 |

COCN(c1ccc(Cl)c(O)c1)c1nn[nH]n1

| bond | radicals formed | bond dissociation enthalpy (kJ/mol) |
| --- | --- | --- |
| C-H | COCN(c1[c]c(O)c(Cl)cc1)c1nn[nH]n1 + [H] | 478.6 |
| C-O | COCN(c1c[c]c(Cl)cc1)c1nn[nH]n1 + [OH] | 478.4 |
| C-H | COCN(c1c[c]c(Cl)c(O)c1)c1nn[nH]n1 + [H] | 477.7 |
| C-H | COCN(c1[c]cc(Cl)c(O)c1)c1nn[nH]n1 + [H] | 474.6 |
| C-N | COC[N]c1ccc(Cl)c(O)c1 + [c]1nn[nH]n1 | 416.5 |
| C-Cl | COCN(c1cc[c]c(O)c1)c1nn[nH]n1 + [Cl] | 415.7 |
| C-H | [CH2]OCN(c1ccc(Cl)c(O)c1)c1nn[nH]n1 + [H] | 406.5 |
| C-H | CO[CH]N(c1ccc(Cl)c(O)c1)c1nn[nH]n1 + [H] | 400.9 |
| C-N | COC[N]c1nn[nH]n1 + Oc1c[c]ccc1Cl | 390.9 |
| N-H | COCN(C1=N[N]N=N1)c1ccc(Cl)c(O)c1 + [H] | 388.2 |
| O-H | COCN(c1ccc(Cl)c([O])c1)c1nn[nH]n1 + [H] | 373.5 |
| C-O | [CH3] + [O]CN(c1ccc(Cl)c(O)c1)c1nn[nH]n1 | 354.6 |
| C-O | C[O] + [CH2]N(c1ccc(Cl)c(O)c1)c1nn[nH]n1 | 346.1 |
| C-N | [CH2]OC + Oc1cc([N]c2nn[nH]n2)ccc1Cl | 298.7 |